Enthalpies of isomers (calculated, isolated molecules, 298.15 K, machine-learned potential, ±0.011 eV)

C8H9F2N

isomer: enthalpy above the lowest of these (eV)
N#CC[C@H]1C[C@H]1/C=C\C(F)F: 0.099
N#CC[C@H]1C[C@H]1/C=C/C(F)F: 0.006
N#CC[C@H]1C[C@@H]1/C=C\C(F)F: 0.091
N#CC[C@H]1C[C@@H]1/C=C/C(F)F: 0.000

C13H10N4OS2

C(=C/c1nc(OCc2cscn2)ns1)/c1ccccn1: 0.256
C(=C\c1nc(OCc2cscn2)ns1)/c1ccccn1: 0.000